Computed acidities (gas phase, 298.15 K, machine-learned potential, ±0.5 kcal/mol):

CC(CCl)CCN

{"ion_formed": "CC(CCl)CC[NH-]", "atom": "N", "deprotonation_enthalpy_kcal_per_mol": 389.8}

O=CC1CC(O)C(=O)O1

{"ion_formed": "O=CC1CC([O-])C(=O)O1", "atom": "O", "deprotonation_enthalpy_kcal_per_mol": 348.6}
{"ion_formed": "O=C[C-]1CC(O)C(=O)O1", "atom": "C", "deprotonation_enthalpy_kcal_per_mol": 349.4}
{"ion_formed": "O=CC1C[C-](O)C(=O)O1", "atom": "C", "deprotonation_enthalpy_kcal_per_mol": 360.2}

O=C(S)C1CCCN1

{"ion_formed": "O=C([S-])C1CCCN1", "atom": "S", "deprotonation_enthalpy_kcal_per_mol": 331.6}
{"ion_formed": "O=C(S)[C-]1CCCN1", "atom": "C", "deprotonation_enthalpy_kcal_per_mol": 360.3}

CC(C)(C)C(CO)CO

{"ion_formed": "CC(C)(C)C(C[O-])CO", "atom": "O", "deprotonation_enthalpy_kcal_per_mol": 358.4}

CS(=O)(=O)C1COOO1

{"ion_formed": "[CH2-]S(=O)(=O)C1COOO1", "atom": "C", "deprotonation_enthalpy_kcal_per_mol": 355.6}

CCCCC(C)CN

{"ion_formed": "CCCCC(C)C[NH-]", "atom": "N", "deprotonation_enthalpy_kcal_per_mol": 394.2}

OCCOc1nnsn1

{"ion_formed": "[O-]CCOc1nnsn1", "atom": "O", "deprotonation_enthalpy_kcal_per_mol": 366.2}

N#Cc1ccc(N)cn1

{"ion_formed": "N#Cc1ccc([NH-])cn1", "atom": "N", "deprotonation_enthalpy_kcal_per_mol": 344.1}

CC(C)(C)C1CCNC1

{"ion_formed": "CC(C)(C)C1CC[N-]C1", "atom": "N", "deprotonation_enthalpy_kcal_per_mol": 388.7}

NCc1ccccc1N

{"ion_formed": "[NH-]c1ccccc1CN", "atom": "N", "deprotonation_enthalpy_kcal_per_mol": 362.8}

O=C(O)C1=CCCC1

{"ion_formed": "O=C([O-])C1=CCCC1", "atom": "O", "deprotonation_enthalpy_kcal_per_mol": 345.0}

C=Cc1cc(CN)on1

{"ion_formed": "C=Cc1cc(C[NH-])on1", "atom": "N", "deprotonation_enthalpy_kcal_per_mol": 383.8}